Conformers (computed, gas phase, atoms numbered as in the SMILES, hydrogens last, machine-learned potential, ±0.004 eV)

**C#C[C@H]1CN(C(C)C)CCO1**

{"conformer": "1", "shape": "C4-N5-C6-C7 54°; C2 on C3 equatorial; C6 on N5 equatorial", "energy_above_the_lowest_ev": 0.000}
{"conformer": "2", "shape": "C4-N5-C6-C7 -163°; C2 on C3 equatorial; C6 on N5 equatorial", "energy_above_the_lowest_ev": 0.000}
{"conformer": "3", "shape": "C4-N5-C6-C7 163°; C2 on C3 axial; C6 on N5 equatorial", "energy_above_the_lowest_ev": 0.025}
{"conformer": "4", "shape": "C4-N5-C6-C7 60°; C2 on C3 axial; C6 on N5 equatorial", "energy_above_the_lowest_ev": 0.030}
{"conformer": "5", "shape": "C4-N5-C6-C7 177°; C2 on C3 equatorial; C6 on N5 axial", "energy_above_the_lowest_ev": 0.163}

**C#C[C@H]1CN(C=C)CCO1**

{"conformer": "1", "shape": "C4-N5-C6-C7 143°", "energy_above_the_lowest_ev": 0.000}
{"conformer": "2", "shape": "C4-N5-C6-C7 -9°", "energy_above_the_lowest_ev": 0.004}
{"conformer": "3", "shape": "C4-N5-C6-C7 -143°", "energy_above_the_lowest_ev": 0.014}
{"conformer": "4", "shape": "C4-N5-C6-C7 8°", "energy_above_the_lowest_ev": 0.020}
{"conformer": "5", "shape": "C4-N5-C6-C7 -165°", "energy_above_the_lowest_ev": 0.253}

**C#C[C@H]1CN(CC)CCO1**

{"conformer": "1", "shape": "C4-N5-C6-C7 -171°; C2 on C3 equatorial; C6 on N5 equatorial", "energy_above_the_lowest_ev": 0.000}
{"conformer": "2", "shape": "C4-N5-C6-C7 -67°; C2 on C3 equatorial; C6 on N5 equatorial", "energy_above_the_lowest_ev": 0.000}
{"conformer": "3", "shape": "C4-N5-C6-C7 69°; C2 on C3 axial; C6 on N5 equatorial", "energy_above_the_lowest_ev": 0.024}
{"conformer": "4", "shape": "C4-N5-C6-C7 172°; C2 on C3 axial; C6 on N5 equatorial", "energy_above_the_lowest_ev": 0.024}
{"conformer": "5", "shape": "C4-N5-C6-C7 63°; C2 on C3 equatorial; C6 on N5 equatorial", "energy_above_the_lowest_ev": 0.051}

**C#C[C@H]1CN(Cc2ccccc2)CCO1**

{"conformer": "1", "shape": "C4-N5-C6-C7 -173°; N5-C6-C7-C8 58°; C2 on C3 equatorial; C6 on N5 equatorial", "energy_above_the_lowest_ev": 0.000}
{"conformer": "2", "shape": "C4-N5-C6-C7 -66°; N5-C6-C7-C8 120°; C2 on C3 equatorial; C6 on N5 equatorial", "energy_above_the_lowest_ev": 0.003}
{"conformer": "3", "shape": "C4-N5-C6-C7 67°; N5-C6-C7-C8 39°; C2 on C3 axial; C6 on N5 equatorial", "energy_above_the_lowest_ev": 0.008}
{"conformer": "4", "shape": "C4-N5-C6-C7 170°; N5-C6-C7-C8 -51°; C2 on C3 axial; C6 on N5 equatorial", "energy_above_the_lowest_ev": 0.015}
{"conformer": "5", "shape": "C4-N5-C6-C7 -62°; N5-C6-C7-C8 -88°; C2 on C3 axial; C6 on N5 equatorial", "energy_above_the_lowest_ev": 0.077}

**C#C[C@H]1CN(F)CCO1**

{"conformer": "1", "shape": "C2 on C3 equatorial; F6 on N5 axial", "energy_above_the_lowest_ev": 0.000}
{"conformer": "2", "shape": "differs in other angles", "energy_above_the_lowest_ev": 0.294}

**C#C[C@H]1CN(OC)CCO1**

{"conformer": "1", "shape": "C4-N5-O6-C7 -123°; C2 on C3 equatorial; O6 on N5 equatorial", "energy_above_the_lowest_ev": 0.000}
{"conformer": "2", "shape": "C4-N5-O6-C7 122°; C2 on C3 equatorial; O6 on N5 axial", "energy_above_the_lowest_ev": 0.034}
{"conformer": "3", "shape": "C4-N5-O6-C7 59°; C2 on C3 equatorial; O6 on N5 equatorial", "energy_above_the_lowest_ev": 0.226}
{"conformer": "4", "shape": "C4-N5-O6-C7 101°", "energy_above_the_lowest_ev": 0.314}